Reaction energies (computed, isolated molecules, 298.15 K, ±0.8 kcal/mol)

reaction: type, ΔH (kcal/mol), Gibbs energy of reaction (kcal/mol)
[N-]=[N+]=Nc1ccc(S)cc1 + [H][H] (hydrogen) = Nc1ccc(S)cc1 + N#N (nitrogen): reduction of the azide with hydrogen, -78.6, -80.2
[SiH3]c1ccc(-c2ccncc2)cc1 + O[N+](=O)[O-] (nitric acid) = O=[N+]([O-])c1cnccc1-c1ccc([SiH3])cc1 + O (water): nitration of the aromatic ring with nitric acid, -24.2, -22.7
C#Cc1cccc(C(C)=O)c1 + O[N+](=O)[O-] (nitric acid) = C#Cc1cc(C(C)=O)cc([N+](=O)[O-])c1 + O (water): nitration of the aromatic ring with nitric acid, -28.7, -27.3
C#Cc1cccc(C2CC2)c1 + O[N+](=O)[O-] (nitric acid) = C#Cc1cc(C2CC2)cc([N+](=O)[O-])c1 + O (water): nitration of the aromatic ring with nitric acid, -30.2, -28.8
C#Cc1cccc(O)c1 + ClCl (chlorine) = C#Cc1ccc(Cl)c(O)c1 + Cl (hydrogen chloride): chlorination of the aromatic ring, -30.3, -29.7
CC(=O)Nc1cccc(C#N)c1 + ClCl (chlorine) = CC(=O)Nc1cccc(C#N)c1Cl + Cl (hydrogen chloride): chlorination of the aromatic ring, -28.2, -27.5